Calculated bond strengths (isolated molecules, 298.15 K, some bonds left out, machine-learned potential, ±0.5 kcal/mol)

CN(C)c1cccc2cc(C#N)[nH]c12

| bond | radicals formed | bond dissociation enthalpy (kcal/mol) |
| --- | --- | --- |
| C-N | [CH3] + C[N]c1cccc2cc(C#N)[nH]c12 | 65.4 |
| N-H | CN(C)c1cccc2c1[N]C(C#N)=C2 + [H] | 86.3 |
| C-H | [CH2]N(C)c1cccc2cc(C#N)[nH]c12 + [H] | 90.8 |
| C-N | C[N]C + N#Cc1cc2ccc[c]c2[nH]1 | 96.2 |
| C-H | CN(C)c1c[c]cc2cc(C#N)[nH]c12 + [H] | 112.9 |
| C-H | CN(C)c1[c]ccc2cc(C#N)[nH]c12 + [H] | 113.0 |
| C-H | CN(C)c1cc[c]c2cc(C#N)[nH]c12 + [H] | 114.1 |
| C-H | CN(C)c1cccc2[c]c(C#N)[nH]c12 + [H] | 120.8 |
| C-C | CN(C)c1cccc2c[c][nH]c12 + [C]#N | 139.9 |

C=CCC(O)CC#N

| bond | radicals formed | bond dissociation enthalpy (kcal/mol) |
| --- | --- | --- |
| C-C | [CH2]C=C + N#CC[CH]O | 74.7 |
| C-C | C=CC[CH]O + [CH2]C#N | 80.7 |
| C-H | C=C[CH]C(O)CC#N + [H] | 88.6 |
| C-H | C=CCC(O)[CH]C#N + [H] | 94.5 |
| C-H | C=CC[C](O)CC#N + [H] | 94.9 |
| C-O | C=CC[CH]CC#N + [OH] | 97.6 |
| C-C | [CH]=C + [CH2]C(O)CC#N | 102.6 |
| O-H | C=CCC([O])CC#N + [H] | 107.9 |
| C-H | C=[C]CC(O)CC#N + [H] | 108.3 |
| C-H | [CH]=CCC(O)CC#N + [H] | 111.3 |
| C-C | [CH2]C(O)CC=C + [C]#N | 122.2 |

CCCSC(=O)CF

| bond | radicals formed | bond dissociation enthalpy (kcal/mol) |
| --- | --- | --- |
| C-S | CCC[S] + O=[C]CF | 76.8 |
| C-S | [CH2]CC + O=C([S])CF | 78.6 |
| C-C | CCCS[C]=O + [CH2]F | 81.2 |
| C-C | [CH2]C + [CH2]SC(=O)CF | 84.0 |
| C-C | [CH3] + [CH2]CSC(=O)CF | 89.2 |
| C-H | CCCSC(=O)[CH]F + [H] | 92.8 |
| C-H | CC[CH]SC(=O)CF + [H] | 95.4 |
| C-H | C[CH]CSC(=O)CF + [H] | 97.8 |
| C-H | [CH2]CCSC(=O)CF + [H] | 101.8 |
| C-F | [CH2]C(=O)SCCC + [F] | 104.2 |

O=C(O)Nc1nnno1

| bond | radicals formed | bond dissociation enthalpy (kcal/mol) |
| --- | --- | --- |
| C-N | O=[C]O + [NH]c1nnno1 | 93.3 |
| N-H | O=C(O)[N]c1nnno1 + [H] | 108.4 |
| C-O | O=[C]Nc1nnno1 + [OH] | 111.2 |
| O-H | [O]C(=O)Nc1nnno1 + [H] | 113.5 |

C#CCC(=O)c1cccc(Br)c1

| bond | radicals formed | bond dissociation enthalpy (kcal/mol) |
| --- | --- | --- |
| C-C | C#C[CH2] + O=[C]c1cccc(Br)c1 | 71.8 |
| C-Br | C#CCC(=O)c1c[c]ccc1 + [Br] | 81.7 |
| C-H | C#C[CH]C(=O)c1cccc(Br)c1 + [H] | 85.6 |
| C-C | C#CC[C]=O + Brc1c[c]ccc1 | 98.3 |
| C-H | C#CCC(=O)c1[c]ccc(Br)c1 + [H] | 112.9 |
| C-H | C#CCC(=O)c1c[c]cc(Br)c1 + [H] | 112.9 |
| C-H | C#CCC(=O)c1[c]c(Br)ccc1 + [H] | 113.4 |
| C-H | C#CCC(=O)c1cc[c]c(Br)c1 + [H] | 114.2 |
| C-C | [C]#C + [CH2]C(=O)c1cccc(Br)c1 | 117.7 |
| C-H | [C]#CCC(=O)c1cccc(Br)c1 + [H] | 133.9 |

CC(C)C1CCC(c2ccc(N)cc2)C1=O

| bond | radicals formed | bond dissociation enthalpy (kcal/mol) |
| --- | --- | --- |
| C-H | CC(C)C1CC[C](c2ccc(N)cc2)C1=O + [H] | 77.3 |
| C-C | C[CH]C + Nc1ccc(C2CC[CH]C2=O)cc1 | 79.5 |
| C-C | [CH3] + C[CH]C1CCC(c2ccc(N)cc2)C1=O | 87.6 |
| C-H | CC(C)[C]1CCC(c2ccc(N)cc2)C1=O + [H] | 87.8 |
| N-H | CC(C)C1CCC(c2ccc([NH])cc2)C1=O + [H] | 90.1 |
| C-C | CC(C)C1CC[CH]C1=O + Nc1cc[c]cc1 | 94.6 |
| C-H | C[C](C)C1CCC(c2ccc(N)cc2)C1=O + [H] | 96.6 |
| C-H | CC(C)C1[CH]CC(c2ccc(N)cc2)C1=O + [H] | 98.1 |
| C-H | CC(C)C1C[CH]C(c2ccc(N)cc2)C1=O + [H] | 98.3 |
| C-H | [CH2]C(C)C1CCC(c2ccc(N)cc2)C1=O + [H] | 101.5 |
| C-N | CC(C)C1CCC(c2cc[c]cc2)C1=O + [NH2] | 104.3 |
| C-H | CC(C)C1CCC(c2[c]cc(N)cc2)C1=O + [H] | 111.1 |
| C-H | CC(C)C1CCC(c2c[c]c(N)cc2)C1=O + [H] | 113.0 |